Computed electron affinities of radicals (isolated molecules, 298.15 K, ±0.6 kcal/mol)

| radical | anion | electron affinity (kcal/mol) |
| --- | --- | --- |
| [CH2]C(=O)Nc1nccc(Cc2ccccc2)n1 | [CH2-]C(=O)Nc1nccc(Cc2ccccc2)n1 | 47.2 |
| CC(=O)[N]c1nccc(Cc2ccccc2)n1 | CC(=O)[N-]c1nccc(Cc2ccccc2)n1 | 72.7 |
| [NH]C(=O)c1coc(S(N)(=O)=O)c1NCO | [NH-]C(=O)c1coc(S(N)(=O)=O)c1NCO | 87.1 |
| [NH]S(=O)(=O)c1occ(C(N)=O)c1NCO | [NH-]S(=O)(=O)c1occ(C(N)=O)c1NCO | 89.0 |
| NC(=O)c1coc(S(N)(=O)=O)c1[N]CO | NC(=O)c1coc(S(N)(=O)=O)c1[N-]CO | 64.5 |